Tautomeric equilibria, calculated (isolated molecules, 298.15 K, ±2 kJ/mol)

tautomer A: tautomer B, ΔH (A to B) (kJ/mol), ΔG (A to B) (kJ/mol), B at equilibrium (%)
C=CC(CC(=O)O)OC=CC=O: C=CC(C=C(O)O)OC=CC=O, 101.8, 102.8, <1
C=CC(CC(C)=O)OC=C[Si](C)(C)C: C=CC(CC(=C)O)OC=C[Si](C)(C)C, 47.8, 52.3, <1
C=CC(CC(C)=O)OC=C[Si](C)(C)C: C=CC(C=C(C)O)OC=C[Si](C)(C)C, 37.1, 41.6, <1
C=CC(CCO)OC=CCC(C)=O: C=CC(CCO)OC=CC=C(C)O, 32.6, 29.5, <1
C=CC(CCO)OC=CCC(C)=O: C=CC(CCO)OC=CCC(=C)O, 52.6, 52.8, <1
C=CC(CF)OC=COC(C)=O: C=CC(CF)OC=COC(=C)O, 114.3, 115.2, <1
C=CC(CN)OC=C[N+](=O)[O-]: C=CC(CN)OC=C=[N+]([O-])O, 174.2, 168.6, <1
C=CC(Cc1ccccc1)OC=CCC(C)=O: C=CC(Cc1ccccc1)OC=CC=C(C)O, 31.9, 33.2, <1
C=CC(Cc1ccccc1)OC=CCC(C)=O: C=CC(Cc1ccccc1)OC=CCC(=C)O, 55.0, 58.8, <1
C=CC(F)OC=CCC(=O)O: C=CC(F)OC=CC=C(O)O, 82.1, 86.4, <1
C=CC(F)OC=COC(C)=O: C=CC(F)OC=COC(=C)O, 114.0, 116.3, <1